## Reaction energies (computed, isolated molecules, 298.15 K, ±0.5 kcal/mol)

reaction: ΔH (kcal/mol)
- CNC[N+](=O)[O-] + ClCl -> CNC(Cl)[N+](=O)[O-] + Cl: -25.9
- Cc1cc(CO)no1 -> Cc1cc(C=O)no1 + [H][H]: 17.2
- CCNC(=O)OCF + ClCl -> CCNC(=O)OC(F)Cl + Cl: -28.9